## Conformers of COCc1cc(COC)[nH]n1, computed (gas phase, atoms numbered as in the SMILES, hydrogens last, from a machine-learned potential, ±0.1 kcal/mol)

conformer: shape, energy above the lowest (kcal/mol)
1: C1-O2-C3-C4 -67°; O2-C3-C4-C5 -58°; C5-C6-C7-O8 138°; C6-C7-O8-C9 -70°, 0.00
2: C1-O2-C3-C4 67°; O2-C3-C4-C5 59°; C5-C6-C7-O8 141°; C6-C7-O8-C9 -71°, 0.03
3: C1-O2-C3-C4 67°; O2-C3-C4-C5 58°; C5-C6-C7-O8 -161°; C6-C7-O8-C9 -176°, 0.28
4: C1-O2-C3-C4 67°; O2-C3-C4-C5 59°; C5-C6-C7-O8 179°; C6-C7-O8-C9 -179°, 0.32